Interaction energies of C[C@@H](N)N=O and c1ccsc1, H···S (calculated, isolated molecules, molecules kept rigid in the shapes that they have in contact, zero with the same shapes far apart, from a machine-learned potential, ±0.1 kcal/mol)

distance (Å): interaction energy (kcal/mol)
2.46: -2.3
2.66: -4.0
2.86: -4.3
3.06: -4.1
3.26: -3.7
3.56: -2.9
3.86: -2.2
4.36: -1.3
4.86: -0.8
5.86: -0.3
6.86: -0.1
8.86: 0.0